# Enthalpies of homolysis, computed (isolated molecules, 298.15 K, ±2 kJ/mol)

## O=Cc1cc(C(F)(F)F)nc(S)n1

bond: radicals formed; enthalpy of homolysis (kJ/mol)
- C-H: O=Cc1[c]c(C(F)(F)F)nc(S)n1 + [H] (hydrogen atom); 496
- C-F: O=Cc1cc([C](F)F)nc(S)n1 + [F] (fluorine atom); 486
- C-C: O=Cc1c[c]nc(S)n1 + F[C](F)F; 424
- C-H: O=[C]c1cc(C(F)(F)F)nc(S)n1 + [H] (hydrogen atom); 390
- C-C: [CH]=O (formyl radical) + FC(F)(F)c1c[c]nc(S)n1; 380
- S-H: O=Cc1cc(C(F)(F)F)nc([S])n1 + [H] (hydrogen atom); 374
- C-S: O=Cc1cc(C(F)(F)F)n[c]n1 + [SH] (sulfanyl radical); 370

## O=Cc1cc(O)nc(S)n1

- C-H: O=Cc1[c]c(O)nc(S)n1 + [H] (hydrogen atom); 497
- C-O: O=Cc1c[c]nc(S)n1 + [OH] (hydroxyl radical); 489
- O-H: [O]c1cc(C=O)nc(S)n1 + [H] (hydrogen atom); 436
- C-H: O=[C]c1cc(O)nc(S)n1 + [H] (hydrogen atom); 393
- C-C: [CH]=O (formyl radical) + Oc1c[c]nc(S)n1; 389
- S-H: O=Cc1cc(O)nc([S])n1 + [H] (hydrogen atom); 376
- C-S: O=Cc1cc(O)n[c]n1 + [SH] (sulfanyl radical); 368

## O=Cc1cc([N+](=O)[O-])nc(Cl)n1

- C-H: O=Cc1[c]c([N+](=O)[O-])nc(Cl)n1 + [H] (hydrogen atom); 501
- C-H: O=[C]c1cc([N+](=O)[O-])nc(Cl)n1 + [H] (hydrogen atom); 393
- C-Cl: O=Cc1cc([N+](=O)[O-])n[c]n1 + [Cl] (chlorine atom); 392
- C-C: [CH]=O (formyl radical) + O=[N+]([O-])c1c[c]nc(Cl)n1; 386
- C-N: O=Cc1c[c]nc(Cl)n1 + O=[N+][O-]; 260

## O=Cc1nc(Cl)cc(C(F)(F)F)n1

- C-H: O=Cc1nc(Cl)[c]c(C(F)(F)F)n1 + [H] (hydrogen atom); 492
- C-F: O=Cc1nc(Cl)cc([C](F)F)n1 + [F] (fluorine atom); 489
- C-C: O=Cc1n[c]cc(Cl)n1 + F[C](F)F; 425
- C-Cl: O=Cc1n[c]cc(C(F)(F)F)n1 + [Cl] (chlorine atom); 383
- C-H: O=[C]c1nc(Cl)cc(C(F)(F)F)n1 + [H] (hydrogen atom); 383
- C-C: [CH]=O (formyl radical) + FC(F)(F)c1cc(Cl)n[c]n1; 382

## OCc1cc(C(F)(F)F)nc(C2CC2)n1

- C-F: OCc1cc([C](F)F)nc(C2CC2)n1 + [F] (fluorine atom); 496
- C-H: OCc1[c]c(C(F)(F)F)nc(C2CC2)n1 + [H] (hydrogen atom); 487
- C-C: OCc1cc(C(F)(F)F)n[c]n1 + [CH]1CC1; 486
- C-H: OCc1cc(C(F)(F)F)nc(C2[CH]C2)n1 + [H] (hydrogen atom); 463
- O-H: [O]Cc1cc(C(F)(F)F)nc(C2CC2)n1 + [H] (hydrogen atom); 446
- C-H: OCc1cc(C(F)(F)F)nc([C]2CC2)n1 + [H] (hydrogen atom); 432
- C-C: OCc1c[c]nc(C2CC2)n1 + F[C](F)F; 431
- C-C: [CH2]O + FC(F)(F)c1c[c]nc(C2CC2)n1; 409
- C-O: [OH] (hydroxyl radical) + [CH2]c1cc(C(F)(F)F)nc(C2CC2)n1; 356
- C-H: O[CH]c1cc(C(F)(F)F)nc(C2CC2)n1 + [H] (hydrogen atom); 328

## OCc1cc(S)nc(C(F)(F)F)n1

- C-F: OCc1cc(S)nc([C](F)F)n1 + [F] (fluorine atom); 490
- C-H: OCc1[c]c(S)nc(C(F)(F)F)n1 + [H] (hydrogen atom); 483
- O-H: [O]Cc1cc(S)nc(C(F)(F)F)n1 + [H] (hydrogen atom); 443
- C-C: OCc1cc(S)n[c]n1 + F[C](F)F; 432
- C-C: [CH2]O + FC(F)(F)c1n[c]cc(S)n1; 413
- S-H: OCc1cc([S])nc(C(F)(F)F)n1 + [H] (hydrogen atom); 376
- C-S: OCc1c[c]nc(C(F)(F)F)n1 + [SH] (sulfanyl radical); 363
- C-O: [OH] (hydroxyl radical) + [CH2]c1cc(S)nc(C(F)(F)F)n1; 353
- C-H: O[CH]c1cc(S)nc(C(F)(F)F)n1 + [H] (hydrogen atom); 328